Electron affinities of radicals (computed, isolated molecules, 298.15 K, ±0.019 eV):

{"radical": "COC([NH])CCN", "anion": "COC([NH-])CCN", "electron_affinity_ev": 1.557}
{"radical": "COC(N)CC[NH]", "anion": "COC(N)CC[NH-]", "electron_affinity_ev": 0.900}